Geometry, computed (isolated molecules, Å, at the energy minimum)

22
C7H13NO
H 0.799 1.668 0.760
C 1.251 -0.201 -1.240
H 2.455 -1.374 1.626
H -3.092 -0.303 -0.515
H -0.215 -1.738 -0.833
H -3.664 1.378 -0.314
C -0.181 -0.658 -0.951
H 0.888 0.432 2.017
C -1.593 1.089 0.149
C 0.778 0.595 0.945
H -0.868 -0.383 -1.752
C 1.881 -0.087 0.143
H 2.791 0.521 0.121
O -1.313 2.255 -0.027
N 2.105 -1.432 0.679
H 1.788 -0.887 -1.896
H -3.344 0.345 1.096
C -3.019 0.603 0.086
H 2.813 -1.912 0.137
H 1.248 0.784 -1.709
H -0.967 -0.719 1.076
C -0.542 0.026 0.403

Structure: CC(=O)[C@H]1CC[C@H](N)C1

25
C8H12F3NO
H -1.573 -0.941 0.297
F -1.705 -2.990 -1.287
C -1.051 -2.929 -0.118
C -0.286 2.141 -0.583
H 1.736 2.053 -0.782
H 0.662 3.862 -1.523
F -1.858 -3.457 0.813
F 0.007 -3.751 -0.224
H -0.427 4.218 -0.173
H 0.939 -1.636 -1.229
N 0.924 1.531 -0.513
H -0.064 0.723 1.698
H 0.922 -2.159 1.552
H 2.154 -0.048 -0.158
C 1.095 0.169 -0.031
O -1.320 1.568 -0.276
H -0.287 -0.431 -1.630
C 0.126 -1.413 1.537
H -0.499 -1.565 2.414
C 0.707 -0.005 1.451
H -1.099 3.734 -1.725
C -0.655 -1.523 0.226
C -0.271 3.579 -1.040
C 0.269 -0.883 -0.813
H 1.555 0.151 2.116

Structure: CC(=O)N[C@H]1CC[C@H](C(F)(F)F)C1

25
C8H12F3NO
N 1.021 0.081 -0.677
H -0.251 -0.188 1.810
H -1.598 -1.281 2.076
H 4.045 0.627 -1.372
C -1.886 1.599 0.988
C 2.283 -0.406 -0.798
H 0.886 1.024 -0.361
H -1.238 1.049 -1.448
H 3.984 0.180 0.326
C -0.134 -0.767 -0.913
F -2.250 1.673 2.272
H -1.117 -2.461 -0.030
H 0.502 -2.184 0.620
C -0.403 -1.692 0.275
H 3.036 1.565 -0.251
C -1.921 0.187 0.474
F -2.702 2.404 0.297
C -1.407 0.079 -0.983
C 3.396 0.569 -0.502
C -1.033 -0.759 1.309
H -2.966 -0.113 0.532
H 0.048 -1.327 -1.828
F -0.653 2.142 0.903
O 2.502 -1.559 -1.131
H -2.145 -0.443 -1.588

Structure: CC(=O)N[C@H]1CC[C@@H](C(F)(F)F)C1

24
C8H13NO2
O 0.483 2.126 -0.125
C -0.620 -0.386 -1.832
H 1.279 -1.379 -2.267
H 1.653 3.015 2.263
C 0.985 -0.933 -0.134
H 0.175 3.855 1.808
H 0.139 2.629 3.095
N -0.063 0.650 1.495
C 0.577 2.901 2.137
H -0.636 -1.288 1.240
H -1.274 -0.726 -2.635
H -1.780 0.782 -0.398
C 0.326 1.873 1.060
H 1.648 -0.079 -0.262
H -0.171 0.510 2.481
H -2.153 -0.941 -0.403
H -0.403 -3.170 -2.461
H -0.163 0.556 -2.129
O -0.278 -3.426 -0.474
C -0.093 -2.774 -1.475
C 0.500 -1.392 -1.502
H 1.506 -1.717 0.413
C -1.348 -0.210 -0.497
C -0.290 -0.478 0.603

Structure: CC(=O)N[C@H]1CC[C@H](C=O)C1

24
C7H14N2O
C 1.711 2.590 1.173
H -0.457 0.950 -1.989
H 2.266 3.168 0.437
N 0.099 0.869 0.610
N 0.903 -1.981 0.535
H -2.381 -1.363 0.235
H -0.750 -2.940 -0.413
H -1.914 -0.040 -1.952
O -0.385 3.020 0.106
C -1.369 -1.070 0.514
H 1.620 -2.456 -0.001
H 0.808 0.197 0.865
H -1.274 -1.158 1.597
H 2.306 1.736 1.491
C 0.384 2.193 0.572
C -0.351 -1.938 -0.237
H 0.770 -2.525 1.379
H 0.953 -0.973 -1.666
H 1.523 3.235 2.028
H -0.391 -1.805 -2.430
C -0.110 -1.196 -1.573
C -1.111 0.344 0.002
C -0.931 0.104 -1.498
H -1.918 1.041 0.214

Structure: CC(=O)N[C@H]1CC[C@@H](N)C1

25
C8H13NO3
H 1.051 -1.393 -0.517
H 2.682 -2.044 -1.891
C 0.757 -0.510 -1.084
O -1.046 -0.217 1.208
O 0.984 0.162 -3.374
H 1.702 0.490 0.605
C -1.143 0.545 -0.019
H 0.002 2.194 0.830
H -1.056 0.058 -2.089
C 1.230 0.772 -0.334
C -1.413 -0.519 3.505
H 2.847 -1.481 -3.521
C -1.599 0.350 2.296
H -1.999 -0.122 4.327
H -0.359 -0.528 3.779
O -2.159 1.416 2.285
H -1.707 -1.541 3.283
H 1.958 1.334 -0.917
H -0.247 2.250 -0.916
H -1.276 -1.364 -1.054
H -2.145 0.960 -0.088
C 1.362 -0.561 -2.471
C -0.042 1.589 -0.073
C -0.776 -0.402 -1.141
N 2.389 -1.436 -2.629

Structure: CC(=O)O[C@H]1CC[C@H](C(N)=O)C1